**Conformers of C=CCC=C=CCCO, calculated (isolated molecules, atoms numbered as in the SMILES, hydrogens last, ±0.1 kcal/mol)**

conformer: shape | energy above the lowest (kcal/mol)
1: C1-C2-C3-C4 -117°; C2-C3-C4-C5 12°; C5-C6-C7-C8 -101°; C6-C7-C8-O9 67°; C7-C8-O9-H21 -52° | 0.00
2: C1-C2-C3-C4 -116°; C2-C3-C4-C5 -113°; C5-C6-C7-C8 -9°; C6-C7-C8-O9 -67°; C7-C8-O9-H21 57° | 1.56
3: C1-C2-C3-C4 -117°; C2-C3-C4-C5 -113°; C5-C6-C7-C8 -104°; C6-C7-C8-O9 63°; C7-C8-O9-H21 -50° | 1.57
4: C1-C2-C3-C4 9°; C2-C3-C4-C5 -114°; C5-C6-C7-C8 -119°; C6-C7-C8-O9 -63°; C7-C8-O9-H21 175° | 2.78
5: C1-C2-C3-C4 -116°; C2-C3-C4-C5 -115°; C5-C6-C7-C8 -127°; C6-C7-C8-O9 -61°; C7-C8-O9-H21 -66° | 3.07